Relaxed molecules: computed positions (Å); atoms in the order of the SMILES, hydrogens last

Positions:
C1 0.24 -1.69 -0.30
C2 -0.12 -0.24 -0.36
C3 0.46 0.79 0.26
C4 1.64 0.71 1.19
N5 2.78 1.53 0.78
S6 -1.43 0.17 -1.51
C7 -2.75 -0.64 -0.60
O8 -1.69 1.63 -1.41
H9 -0.38 -2.22 0.43
H10 0.09 -2.17 -1.27
H11 1.28 -1.83 -0.02
H12 0.06 1.78 0.06
H13 1.33 1.05 2.18
H14 1.98 -0.31 1.30
H15 2.51 2.51 0.75
H16 3.04 1.29 -0.17
H17 -2.82 -0.18 0.38
H18 -2.55 -1.71 -0.53
H19 -3.67 -0.47 -1.17

Bonds of each atom but hydrogen, with their lengths:
C1: C2 1.50, H9 1.09, H10 1.09, H11 1.09
C2: C1 1.50, C3 1.33, S6 1.79
C3: C2 1.33, C4 1.50, H12 1.09
C4: C3 1.50, N5 1.46, H13 1.09, H14 1.08
N5: C4 1.46, H15 1.02, H16 1.01
S6: C2 1.79, C7 1.80, O8 1.49
C7: S6 1.80, H17 1.08, H18 1.09, H19 1.10
O8: S6 1.49

Double bonds: C2=C3, S6=O8

C2=C3 E: S6 and C4 on opposite sides

SMILES: C/C(=C\CN)[S@@](C)=O


Positions:
C1 -1.66 0.60 2.18
C2 -0.62 0.12 1.49
C3 -0.70 -0.34 0.10
C4 0.40 -0.62 -0.63
C5 1.79 -0.39 -0.25
C6 2.36 0.63 0.48
C7 3.77 0.51 0.60
C8 4.26 -0.59 -0.05
S9 3.01 -1.48 -0.81
C10 -2.06 -0.54 -0.47
C11 -2.79 0.64 -1.07
C12 -2.32 -0.49 -1.94
H13 -2.64 0.72 1.73
H14 -1.55 0.88 3.22
H15 0.34 0.03 1.98
H16 0.26 -1.07 -1.61
H17 1.79 1.45 0.88
H18 4.39 1.21 1.12
H19 5.28 -0.92 -0.13
H20 -2.68 -1.21 0.10
H21 -3.85 0.74 -0.87
H22 -2.24 1.57 -1.13
H23 -3.06 -1.17 -2.33
H24 -1.49 -0.29 -2.61

Bonds of each atom but hydrogen, with their lengths:
C1: C2 1.34, H13 1.09, H14 1.08
C2: C1 1.34, C3 1.47, H15 1.08
C3: C2 1.47, C4 1.35, C10 1.49
C4: C3 1.35, C5 1.46, H16 1.09
C5: C4 1.46, C6 1.38, S9 1.73
C6: C5 1.38, C7 1.42, H17 1.08
C7: C6 1.42, C8 1.37, H18 1.07
C8: C7 1.37, S9 1.71, H19 1.08
S9: C5 1.73, C8 1.71
C10: C3 1.49, C11 1.51, C12 1.49, H20 1.08
C11: C10 1.51, C12 1.50, H21 1.08, H22 1.08
C12: C10 1.49, C11 1.50, H23 1.08, H24 1.09

Double bonds: C1=C2, C3=C4
Aromatic bonds: C5:C6, C5:S9, C6:C7, C7:C8, C8:S9

C3=C4 Z: C2 and C5 on the same side

SMILES: C=C/C(=C\c1cccs1)C1CC1


Positions:
C1 1.30 0.94 2.22
N2 0.13 0.47 1.51
C3 -1.07 0.57 2.20
C4 -2.31 0.28 1.76
C5 -2.70 -0.17 0.39
N6 -2.74 -1.63 0.27
C7 0.39 -0.66 0.65
C8 0.99 -0.26 -0.68
C9 1.77 -1.17 -1.39
C10 2.30 -0.84 -2.64
C11 2.04 0.41 -3.15
F12 2.55 0.74 -4.35
C13 1.27 1.34 -2.48
C14 0.75 1.00 -1.24
H15 1.67 0.20 2.94
H16 2.10 1.14 1.49
H17 1.09 1.87 2.74
H18 -0.97 0.97 3.20
H19 -3.11 0.43 2.48
H20 -3.67 0.29 0.14
H21 -1.98 0.20 -0.35
H22 -3.30 -2.02 1.03
H23 -3.20 -1.90 -0.59
H24 1.09 -1.35 1.15
H25 -0.53 -1.21 0.49
H26 1.98 -2.14 -0.97
H27 2.91 -1.54 -3.20
H28 1.10 2.31 -2.92
H29 0.16 1.71 -0.68

Bonds of each atom but hydrogen, with their lengths:
C1: N2 1.45, H15 1.10, H16 1.10, H17 1.09
N2: C1 1.45, C3 1.39, C7 1.44
C3: N2 1.39, C4 1.35, H18 1.08
C4: C3 1.35, C5 1.49, H19 1.09
C5: C4 1.49, N6 1.47, H20 1.10, H21 1.10
N6: C5 1.47, H22 1.02, H23 1.01
C7: N2 1.44, C8 1.51, H24 1.10, H25 1.08
C8: C7 1.51, C9 1.39, C14 1.40
C9: C8 1.39, C10 1.40, H26 1.08
C10: C9 1.40, C11 1.37, H27 1.08
C11: C10 1.37, F12 1.34, C13 1.38
F12: C11 1.34
C13: C11 1.38, C14 1.39, H28 1.08
C14: C8 1.40, C13 1.39, H29 1.08

Double bond: C3=C4
Aromatic bonds: C8:C9, C8:C14, C9:C10, C10:C11, C11:C13, C13:C14

C3=C4 Z: N2 and C5 on the same side

SMILES: CN(/C=C\CN)Cc1ccc(F)cc1


Positions:
N1 -0.15 1.94 2.96
C2 -0.56 1.03 2.37
C3 -1.07 -0.09 1.64
C4 -0.60 -0.41 0.42
C5 0.44 0.31 -0.27
C6 0.89 -0.02 -1.50
S7 0.28 -1.36 -2.45
H8 -1.85 -0.66 2.11
H9 -1.04 -1.28 -0.07
H10 0.88 1.16 0.22
H11 1.67 0.57 -1.96
H12 1.10 -1.18 -3.48

Bonds of each atom but hydrogen, with their lengths:
N1: C2 1.16
C2: N1 1.16, C3 1.43
C3: C2 1.43, C4 1.35, H8 1.07
C4: C3 1.35, C5 1.44, H9 1.09
C5: C4 1.44, C6 1.35, H10 1.08
C6: C5 1.35, S7 1.75, H11 1.08
S7: C6 1.75, H12 1.33

Double bonds: C3=C4, C5=C6
Triple bond: N1#C2

C3=C4 Z: C2 and C5 on the same side
C5=C6 Z: C4 and S7 on the same side

SMILES: N#C/C=C\C=C/S